Computed effects of one substituent (isolated molecules, 298.15 K, ±0.02 eV)

Bond dissociation enthalpy

substituent     molecule                    product                               bond dissociation enthalpy (eV)
methoxy         COCS(=O)(=O)NCBr            COCS([NH])(=O)=O + [CH2]Br            3.840
carbamoyl       NC(=O)CS(=O)(=O)NCBr        [NH]S(=O)(=O)CC(N)=O + [CH2]Br        3.914
acetoxy         CC(=O)OCS(=O)(=O)NCBr       CC(=O)OCS([NH])(=O)=O + [CH2]Br       3.931
chloro          O=S(=O)(CCl)NCBr            [NH]S(=O)(=O)CCl + [CH2]Br            3.957
bromo           O=S(=O)(CBr)NCBr            [NH]S(=O)(=O)CBr + [CH2]Br            3.957
aminomethyl     NCCS(=O)(=O)NCBr            [NH]S(=O)(=O)CCN + [CH2]Br            4.012
methylsulfonyl  CS(=O)(=O)CS(=O)(=O)NCBr    CS(=O)(=O)CS([NH])(=O)=O + [CH2]Br    4.046
nitro           O=[N+]([O-])CS(=O)(=O)NCBr  [NH]S(=O)(=O)C[N+](=O)[O-] + [CH2]Br  4.058

substituent    molecule                     product                               bond dissociation enthalpy (eV)
H              FC(F)(F)C1CCNCC1             FC(F)(F)C1C[CH]NCC1 + [H]             3.992
benzyl         FC(F)(F)C1CCN(Cc2ccccc2)CC1  FC(F)(F)C1C[CH]N(Cc2ccccc2)CC1 + [H]  4.005
aminomethyl    NCN1CCC(C(F)(F)F)CC1         NCN1[CH]CC(C(F)(F)F)CC1 + [H]         4.005
dimethylamino  CN(C)N1CCC(C(F)(F)F)CC1      CN(C)N1[CH]CC(C(F)(F)F)CC1 + [H]      4.007
methylthio     CSN1CCC(C(F)(F)F)CC1         CSN1[CH]CC(C(F)(F)F)CC1 + [H]         4.039
ethynyl        C#CN1CCC(C(F)(F)F)CC1        C#CN1[CH]CC(C(F)(F)F)CC1 + [H]        4.059
carbamoyl      NC(=O)N1CCC(C(F)(F)F)CC1     NC(=O)N1[CH]CC(C(F)(F)F)CC1 + [H]     4.079
methoxy        CON1CCC(C(F)(F)F)CC1         CON1[CH]CC(C(F)(F)F)CC1 + [H]         4.129

Proton affinity

substituent     molecule               product                     proton affinity (eV)
H               C=CCCCCO               C=CCCCC[OH2+]               8.605
methyl          C=CCCC(C)CO            C=CCCC(C)C[OH2+]            8.642
vinyl           C=CCCC(C=C)CO          C=CCCC(C=C)C[OH2+]          8.647
4-aminophenyl   C=CCCC(CO)c1ccc(N)cc1  C=CCCC(C[OH2+])c1ccc(N)cc1  8.745
ethyl           C=CCCC(CC)CO           C=CCCC(CC)C[OH2+]           8.781
methylsulfonyl  C=CCCC(CO)S(C)(=O)=O   C=CCCC(C[OH2+])S(C)(=O)=O   8.859